Geometry and vibrations of CC[C@H]1C[C@@H]2NCS[C@H]2C1, C8H15NS (calculated, gas phase, Å, at the energy minimum):

25
CC[C@H]1C[C@@H]2NCS[C@H]2C1
C -0.6007 3.2203 0.6605
C -1.1198 1.7977 0.8110
C -0.0046 0.7624 0.8798
C -0.5470 -0.6914 1.0642
C -0.1928 -1.3484 -0.2545
N -0.1006 -2.7847 -0.4160
C 0.4860 -2.9720 -1.7291
S 1.6607 -1.5391 -2.0990
C 1.1694 -0.7411 -0.5610
C 0.8705 0.7380 -0.4137
H -0.0131 3.3341 -0.2502
H -1.4189 3.9376 0.6193
H 0.0377 3.4877 1.5034
H -1.7271 1.7241 1.7161
H -1.7784 1.5504 -0.0271
H 0.6351 1.0115 1.7293
H -1.6150 -0.7037 1.2760
H -0.0356 -1.1976 1.8854
H -0.8823 -0.9893 -1.0272
H 0.5307 -3.1515 0.2880
H -0.2891 -2.9404 -2.4897
H 1.0255 -3.9117 -1.7923
H 1.8636 -1.0407 0.2301
H 0.2902 1.0832 -1.2730
H 1.7556 1.3643 -0.3302

Frequencies (harmonic, cm-1): 51, 116, 126, 180, 237, 250, 304, 350, 364, 435, 473, 502, 574, 605, 684, 762, 795, 821, 852, 900, 936, 941, 953, 1008, 1013, 1042, 1056, 1082, 1109, 1135, 1147, 1166, 1177, 1204, 1229, 1260, 1281, 1289, 1302, 1313, 1319, 1347, 1355, 1359, 1390, 1401, 1418, 1481, 1493, 1501, 1506, 1507, 1510, 1514, 3006, 3017, 3020, 3035, 3036, 3043, 3049, 3064, 3084, 3105, 3109, 3116, 3118, 3151, 3495
Zero-point energy: 140.9 kcal/mol
Entropy at 298.15 K (vibrations below 60 cm^-1 counted as 60): 407.3 J/(mol K)
Rotational constants (GHz): 2.503, 0.675, 0.573